Conformers, computed (isolated molecules, atoms numbered as in the SMILES, hydrogens last, machine-learned potential, ±0.1 kcal/mol):

**COOCCCC(N)=O**

| conformer | shape | energy above the lowest (kcal/mol) |
| --- | --- | --- |
| 1 | C1-O2-O3-C4 -118°; O2-O3-C4-C5 -65°; O3-C4-C5-C6 -53°; C4-C5-C6-C7 -65°; C5-C6-C7-N8 159° | 0.00 |
| 2 | C1-O2-O3-C4 115°; O2-O3-C4-C5 175°; O3-C4-C5-C6 -53°; C4-C5-C6-C7 -55°; C5-C6-C7-N8 98° | 0.05 |
| 3 | C1-O2-O3-C4 105°; O2-O3-C4-C5 82°; O3-C4-C5-C6 -61°; C4-C5-C6-C7 -61°; C5-C6-C7-N8 153° | 0.24 |
| 4 | C1-O2-O3-C4 108°; O2-O3-C4-C5 -176°; O3-C4-C5-C6 60°; C4-C5-C6-C7 63°; C5-C6-C7-N8 -149° | 0.66 |

**COOCCCF**

| conformer | shape | energy above the lowest (kcal/mol) |
| --- | --- | --- |
| 1 | C1-O2-O3-C4 161°; O2-O3-C4-C5 66°; O3-C4-C5-C6 59°; C4-C5-C6-F7 63° | 0.00 |
| 2 | C1-O2-O3-C4 125°; O2-O3-C4-C5 67°; O3-C4-C5-C6 62°; C4-C5-C6-F7 65° | 0.01 |
| 3 | C1-O2-O3-C4 -109°; O2-O3-C4-C5 175°; O3-C4-C5-C6 -67°; C4-C5-C6-F7 -63° | 0.49 |
| 4 | C1-O2-O3-C4 -139°; O2-O3-C4-C5 70°; O3-C4-C5-C6 180°; C4-C5-C6-F7 -62° | 0.93 |
| 5 | C1-O2-O3-C4 -118°; O2-O3-C4-C5 180°; O3-C4-C5-C6 177°; C4-C5-C6-F7 63° | 1.30 |

**COOCCCc1ccccc1**

| conformer | shape | energy above the lowest (kcal/mol) |
| --- | --- | --- |
| 1 | C1-O2-O3-C4 -121°; O2-O3-C4-C5 -65°; O3-C4-C5-C6 -54°; C4-C5-C6-C7 -62°; C5-C6-C7-C8 99° | 0.00 |
| 2 | C1-O2-O3-C4 107°; O2-O3-C4-C5 178°; O3-C4-C5-C6 60°; C4-C5-C6-C7 58°; C5-C6-C7-C8 72° | 0.02 |
| 3 | C1-O2-O3-C4 -115°; O2-O3-C4-C5 -177°; O3-C4-C5-C6 59°; C4-C5-C6-C7 59°; C5-C6-C7-C8 84° | 0.35 |
| 4 | C1-O2-O3-C4 125°; O2-O3-C4-C5 66°; O3-C4-C5-C6 57°; C4-C5-C6-C7 180°; C5-C6-C7-C8 86° | 0.71 |
| 5 | C1-O2-O3-C4 -122°; O2-O3-C4-C5 -178°; O3-C4-C5-C6 64°; C4-C5-C6-C7 177°; C5-C6-C7-C8 87° | 1.08 |

**COP(=O)(CCCC(C)C)OC**

| conformer | shape | energy above the lowest (kcal/mol) |
| --- | --- | --- |
| 1 | C1-O2-P3-O4 49°; O2-P3-C5-C6 173°; P3-C5-C6-C7 177°; C5-C6-C7-C8 -176°; C6-C7-C8-C9 -62° | 0.00 |
| 2 | C1-O2-P3-O4 48°; O2-P3-C5-C6 52°; P3-C5-C6-C7 177°; C5-C6-C7-C8 176°; C6-C7-C8-C9 -174° | 0.09 |
| 3 | C1-O2-P3-O4 -20°; O2-P3-C5-C6 -69°; P3-C5-C6-C7 -176°; C5-C6-C7-C8 -59°; C6-C7-C8-C9 -57° | 0.14 |
| 4 | C1-O2-P3-O4 -22°; O2-P3-C5-C6 -57°; P3-C5-C6-C7 -68°; C5-C6-C7-C8 -178°; C6-C7-C8-C9 171° | 0.29 |
| 5 | C1-O2-P3-O4 49°; O2-P3-C5-C6 173°; P3-C5-C6-C7 177°; C5-C6-C7-C8 -180°; C6-C7-C8-C9 63° | 0.73 |

**COP(=O)(CCCC1CC1)OC**

| conformer | shape | energy above the lowest (kcal/mol) |
| --- | --- | --- |
| 1 | C1-O2-P3-O4 33°; O2-P3-C5-C6 -179°; P3-C5-C6-C7 -178°; C5-C6-C7-C8 179°; C6-C7-C8-C9 -154° | 0.00 |
| 2 | C1-O2-P3-O4 47°; O2-P3-C5-C6 172°; P3-C5-C6-C7 74°; C5-C6-C7-C8 -175°; C6-C7-C8-C9 85° | 0.05 |
| 3 | C1-O2-P3-O4 -49°; O2-P3-C5-C6 -52°; P3-C5-C6-C7 -178°; C5-C6-C7-C8 180°; C6-C7-C8-C9 -153° | 0.13 |
| 4 | C1-O2-P3-O4 33°; O2-P3-C5-C6 169°; P3-C5-C6-C7 74°; C5-C6-C7-C8 67°; C6-C7-C8-C9 -162° | 0.21 |
| 5 | C1-O2-P3-O4 -45°; O2-P3-C5-C6 73°; P3-C5-C6-C7 173°; C5-C6-C7-C8 63°; C6-C7-C8-C9 149° | 0.28 |

**COP(=O)(OC)OCCCCO**

| conformer | shape | energy above the lowest (kcal/mol) |
| --- | --- | --- |
| 1 | C1-O2-P3-O4 178°; O2-P3-O5-C6 -89°; O2-P3-O7-C8 -172°; P3-O7-C8-C9 -72°; O7-C8-C9-C10 -63°; hydrogen bond O12-H···O4 1.90 Å | 0.00 |
| 2 | C1-O2-P3-O4 -43°; O2-P3-O5-C6 85°; O2-P3-O7-C8 -172°; P3-O7-C8-C9 -149°; O7-C8-C9-C10 58° | 1.50 |
| 3 | C1-O2-P3-O4 -177°; O2-P3-O5-C6 -175°; O2-P3-O7-C8 76°; P3-O7-C8-C9 108°; O7-C8-C9-C10 -84°; hydrogen bond O12-H···O4 1.89 Å | 1.64 |
| 4 | C1-O2-P3-O4 57°; O2-P3-O5-C6 57°; O2-P3-O7-C8 129°; P3-O7-C8-C9 96°; O7-C8-C9-C10 -65°; hydrogen bond O12-H···O4 2.06 Å | 2.01 |
| 5 | C1-O2-P3-O4 -179°; O2-P3-O5-C6 -82°; O2-P3-O7-C8 75°; P3-O7-C8-C9 114°; O7-C8-C9-C10 -62°; hydrogen bond O12-H···O4 2.04 Å | 2.16 |